Geometry and vibrations (calculated, gas phase, Å, at the energy minimum):

CC#CCC(=O)O[C@H](C)CN, C8H13NO2:

24
C8H13NO2
O 1.299 0.638 -2.196
H -1.034 2.100 3.084
C 0.267 0.594 -1.579
H 1.321 -3.387 -1.576
C 0.631 -2.561 -1.741
H -0.386 -2.953 -1.737
C 0.495 -2.057 0.739
C -0.940 2.166 -0.131
H -0.518 -2.464 0.741
H -0.492 3.721 2.646
H 1.800 -1.096 -0.684
H 0.841 -2.127 -2.716
H -1.690 1.359 -1.921
N 0.600 -1.074 1.806
C -1.059 2.512 1.017
H -2.208 3.318 2.588
H 0.032 -0.269 1.571
H -0.382 2.530 -2.137
C 0.798 -1.527 -0.652
H 1.173 -2.885 0.950
O -0.144 -0.449 -0.850
C -1.206 2.935 2.407
C -0.747 1.719 -1.510
H 1.552 -0.742 1.882

Harmonic vibrations (cm^-1): 22, 30, 40, 54, 101, 151, 174, 200, 222, 228, 249, 307, 351, 367, 407, 445, 463, 520, 598, 706, 799, 837, 871, 903, 942, 967, 982, 1052, 1059, 1060, 1105, 1157, 1162, 1170, 1201, 1243, 1305, 1332, 1342, 1389, 1402, 1408, 1418, 1423, 1470, 1487, 1492, 1494, 1498, 1509, 1670, 1799, 2323, 3044, 3047, 3048, 3062, 3074, 3097, 3121, 3125, 3126, 3130, 3138, 3491, 3575
Zero-point energy: 532 kJ/mol
Entropy at 298.15 K (vibrations below 60 cm^-1 counted as 60): 481.6 J/(mol K)
Rotational constants (GHz): 1.428, 0.721, 0.521

CC#CC[C@H](C)OC(=O)COC(F)(F)F, C9H11F3O3:

26
C9H11F3O3
C 0.981 -0.763 -0.272
H 1.278 1.882 -3.136
H 0.049 3.312 -0.659
C -0.309 -3.332 1.198
F 0.164 -4.172 2.095
H 1.705 1.528 -0.126
O 0.746 0.109 -1.265
H -2.564 1.468 3.077
H -1.590 0.004 2.922
F -0.724 -2.225 1.819
C 0.350 -2.086 -0.657
H -3.128 0.133 2.072
C -0.197 2.262 -0.825
H -0.724 -1.946 -0.773
C 1.101 1.490 -1.030
C -1.554 1.262 1.240
H -0.787 2.207 -1.742
H 2.154 3.017 -2.100
C 1.878 1.972 -2.232
H 2.788 1.388 -2.356
O 0.650 -3.096 0.293
H 0.758 -2.413 -1.610
F -1.400 -3.880 0.642
C -0.969 1.742 0.301
C -2.247 0.688 2.389
O 1.591 -0.551 0.734

Harmonic vibrations (cm^-1): 16, 22, 39, 48, 71, 74, 84, 105, 158, 208, 224, 231, 259, 275, 288, 372, 382, 397, 447, 449, 500, 518, 571, 616, 630, 680, 728, 770, 845, 880, 912, 924, 969, 1040, 1057, 1059, 1086, 1139, 1149, 1162, 1173, 1188, 1224, 1255, 1264, 1320, 1324, 1345, 1386, 1404, 1420, 1422, 1429, 1473, 1490, 1492, 1493, 1498, 1506, 1835, 2322, 3041, 3048, 3051, 3084, 3087, 3111, 3125, 3130, 3132, 3139, 3149
Zero-point energy: 513 kJ/mol
Entropy at 298.15 K (vibrations below 60 cm^-1 counted as 60): 546.5 J/(mol K)
Rotational constants (GHz): 0.899, 0.368, 0.291